**Isomers of C10H17FSi2, calculated (isolated molecules, 298.15 K, from a machine-learned potential, ±0.6 kcal/mol)**

{"isomer": "C[Si](C)(C)[SiH2]Cc1ccc(F)cc1", "relative_enthalpy_kcal_per_mol": 12.0}
{"isomer": "C[Si](C)(C)C[SiH2]c1ccc(F)cc1", "relative_enthalpy_kcal_per_mol": 0.0}